Calculated conformers (gas phase, atoms numbered as in the SMILES, hydrogens last, ±0.4 kJ/mol)

COC(=O)[C@H]1C=CCC1

conformer	shape	energy above the lowest (kJ/mol)
1	C1-O2-C3-O4 1°; O2-C3-C5-C6 75°	0.00
2	C1-O2-C3-O4 1°; O2-C3-C5-C6 73°	1.26
3	C1-O2-C3-O4 -2°; O2-C3-C5-C6 -83°	3.58

19
COC(=O)[C@H]1C=CCC1 conformer 1, 0.00 kJ/mol
C 1.300 2.765 1.088
O 1.416 1.410 0.641
C 0.379 0.978 -0.096
O -0.568 1.668 -0.375
C 0.556 -0.476 -0.477
C 0.279 -1.333 0.741
C -0.906 -1.937 0.648
C -1.609 -1.614 -0.642
C -0.501 -0.953 -1.484
H 2.203 2.963 1.654
H 0.420 2.882 1.715
H 1.223 3.437 0.238
H 1.577 -0.599 -0.838
H 0.949 -1.375 1.586
H -1.338 -2.559 1.419
H -2.437 -0.925 -0.459
H -2.025 -2.497 -1.127
H -0.047 -1.699 -2.134
H -0.872 -0.136 -2.097

19
COC(=O)[C@H]1C=CCC1 conformer 2, 1.26 kJ/mol
C -2.015 2.296 -1.431
O -1.202 1.733 -0.396
C -0.348 0.783 -0.815
O -0.255 0.441 -1.965
C 0.429 0.216 0.351
C -0.435 -0.676 1.216
C 0.192 -1.809 1.527
C 1.577 -1.867 0.945
C 1.576 -0.713 -0.073
H -2.633 1.526 -1.886
H -1.392 2.748 -2.198
H -2.630 3.044 -0.946
H 0.774 1.069 0.942
H -1.419 -0.380 1.551
H -0.219 -2.583 2.160
H 1.801 -2.827 0.481
H 2.320 -1.715 1.732
H 1.349 -1.093 -1.068
H 2.530 -0.192 -0.126

19
COC(=O)[C@H]1C=CCC1 conformer 3, 3.58 kJ/mol
C -2.670 0.995 -0.213
O -1.398 0.340 -0.231
C -0.398 1.087 -0.733
O -0.557 2.202 -1.159
C 0.938 0.383 -0.645
C 1.506 0.593 0.744
C 1.464 -0.527 1.466
C 0.879 -1.678 0.695
C 0.878 -1.154 -0.752
H -2.621 1.894 0.395
H -3.361 0.278 0.216
H -2.971 1.265 -1.221
H 1.561 0.835 -1.414
H 1.845 1.559 1.088
H 1.777 -0.601 2.498
H -0.134 -1.889 1.046
H 1.458 -2.594 0.802
H 1.783 -1.489 -1.256
H 0.023 -1.500 -1.327

COC(=O)[C@H]1CCC=C1C

conformer	shape	energy above the lowest (kJ/mol)
1	C1-O2-C3-O4 -1°; O2-C3-C5-C6 164°	0.00
2	C1-O2-C3-O4 -1°; O2-C3-C5-C6 153°	0.70
3	C1-O2-C3-O4 1°; O2-C3-C5-C6 -25°	1.76
4	C1-O2-C3-O4 2°; O2-C3-C5-C6 82°	3.59

COC(=O)[C@H]1CCC=C1C(F)(F)F

conformer	shape	energy above the lowest (kJ/mol)
1	C1-O2-C3-O4 -3°; O2-C3-C5-C6 142°; C8-C9-C10-F11 -127°	0.00
2	C1-O2-C3-O4 -4°; O2-C3-C5-C6 151°; C8-C9-C10-F11 -120°	1.35
3	C1-O2-C3-O4 2°; O2-C3-C5-C6 -62°; C8-C9-C10-F11 -121°	2.65

COC(=O)[C@H]1CCC=C1CN

conformer	shape	energy above the lowest (kJ/mol)
1	C1-O2-C3-O4 -2°; O2-C3-C5-C6 102°; C8-C9-C10-N11 127°; C9-C10-N11-H23 179°	0.00
2	C1-O2-C3-O4 2°; O2-C3-C5-C6 -26°; C8-C9-C10-N11 -124°; C9-C10-N11-H23 50°	3.43
3	C1-O2-C3-O4 0°; O2-C3-C5-C6 72°; C8-C9-C10-N11 -125°; C9-C10-N11-H23 71°	4.04
4	C1-O2-C3-O4 1°; O2-C3-C5-C6 -23°; C8-C9-C10-N11 -1°; C9-C10-N11-H23 -57°	4.41
5	C1-O2-C3-O4 2°; O2-C3-C5-C6 -73°; C8-C9-C10-N11 122°; C9-C10-N11-H23 -68°	4.59